Calculated positions (Å) and forces (meV/Å, ±9), distorted molecules. Atoms in the order of the SMILES, hydrogens last

**N[C@@H]1C[C@@H]1CF**

Energy above the relaxed shape: 3133 meV

{"atoms": ["N", "C", "C", "C", "C", "F", "H", "H", "H", "H", "H", "H", "H", "H"],
 "positions": [[-1.596, -0.564, 0.021], [-0.557, 0.228, 0.647], [-0.046, 1.43, -0.134], [0.74, 0.278, 0.199], [1.227, -0.8, -0.861], [1.374, -1.991, -0.162], [-2.335, -0.211, 0.099], [-1.56, -1.514, 0.703], [-0.802, 0.539, 1.726], [0.06, 2.226, 0.438], [-0.568, 1.323, -1.134], [1.491, 0.394, 0.996], [0.296, -0.873, -1.476], [2.111, -0.567, -1.201]],
 "forces": [[15326.0, -10373.0, 1202.0], [-5211.0, 1526.0, 3160.0], [-2587.0, -3346.0, -4026.0], [6433.0, -3070.0, -751.0], [-6764.0, 401.0, 3753.0], [-3.0, -202.0, -59.0], [-14164.0, 6700.0, 1659.0], [-675.0, 3043.0, -2781.0], [736.0, -847.0, -1430.0], [364.0, 3925.0, 1598.0], [997.0, 1175.0, 1150.0], [-234.0, 79.0, -485.0], [1470.0, -294.0, -410.0], [4312.0, 1280.0, -2580.0]]}

**C=C[C@@H]1CC[C@H](C(C)(C)C)C1**

Energy above the relaxed shape: 236 meV

{"atoms": ["C", "C", "C", "C", "C", "C", "C", "C", "C", "C", "C", "H", "H", "H", "H", "H", "H", "H", "H", "H", "H", "H", "H", "H", "H", "H", "H", "H", "H", "H", "H"],
 "positions": [[-2.691, -3.123, 1.536], [-2.294, -2.131, 0.739], [-1.265, -1.111, 1.091], [-1.762, 0.335, 1.015], [-0.477, 1.168, 1.034], [0.62, 0.271, 0.394], [1.344, 0.883, -0.822], [2.115, 2.122, -0.368], [0.332, 1.212, -1.968], [2.342, -0.134, -1.373], [-0.078, -1.076, 0.124], [-3.441, -3.835, 1.224], [-2.27, -3.246, 2.526], [-2.736, -2.036, -0.249], [-0.898, -1.307, 2.104], [-2.455, 0.588, 1.816], [-2.288, 0.471, 0.065], [-0.206, 1.409, 2.062], [-0.601, 2.115, 0.512], [1.396, 0.096, 1.146], [2.659, 2.564, -1.205], [2.839, 1.862, 0.406], [1.448, 2.884, 0.037], [0.932, 1.709, -2.771], [-0.178, 0.423, -2.319], [-0.345, 2.027, -1.602], [1.839, -1.023, -1.752], [2.917, 0.3, -2.192], [3.043, -0.446, -0.597], [-0.467, -1.112, -0.897], [0.587, -1.929, 0.249]],
 "forces": [[26.0, 14.0, 18.0], [-6.0, -19.0, 25.0], [0.0, -6.0, -3.0], [0.0, -7.0, -6.0], [-7.0, -8.0, 16.0], [67.0, -14.0, 27.0], [-537.0, -477.0, -426.0], [-219.0, 60.0, -257.0], [2754.0, 4732.0, 1834.0], [52.0, -7.0, 65.0], [9.0, 8.0, 32.0], [-9.0, -1.0, -6.0], [-9.0, 1.0, -19.0], [-4.0, 6.0, -13.0], [0.0, 2.0, -1.0], [1.0, 3.0, -3.0], [3.0, 5.0, 3.0], [-2.0, -2.0, -10.0], [4.0, 6.0, -6.0], [-1.0, -8.0, 18.0], [1.0, 6.0, 9.0], [-27.0, -45.0, -16.0], [1.0, 18.0, 3.0], [-567.0, -606.0, 332.0], [-1767.0, -2791.0, -1219.0], [214.0, -840.0, -386.0], [2.0, -10.0, -1.0], [1.0, 4.0, -3.0], [29.0, -23.0, 6.0], [-3.0, -7.0, -8.0], [-3.0, 6.0, -6.0]]}